# Enthalpies of isomers, calculated (gas phase, 298.15 K, ±1 kJ/mol)

## C12H15NO2

isomer: relative enthalpy (kJ/mol)
- NC[C@H]1C[C@@H](Cc2ccccc2)C(=O)O1: 0
- NC[C@H]1C[C@H](Cc2ccccc2)C(=O)O1: 1

## C8H16O2Si

- CC(=O)/C=C/[C@H](O)[Si](C)(C)C: 0
- CC(=O)/C=C\[C@H](O)[Si](C)(C)C: 3